Calculated reaction enthalpies from bond strengths (isolated molecules, 298.15 K, bond dissociation enthalpies in kJ/mol, ±3 kJ/mol):

CS(=O)(=O)c1cnccc1-c1ccccc1 + OO -> Oc1cnccc1-c1ccccc1 + CS(=O)(=O)O: ΔH -301.7 kJ/mol
  broken: C-S in CS(=O)(=O)c1cnccc1-c1ccccc1 331.8, O-O in OO 209.5
  formed: C-O in Oc1cnccc1-c1ccccc1 464.7, S-O in CS(=O)(=O)O 378.3